## Binding of pairs of molecules (computed, isolated molecules, best geometry found, against the relaxed molecules far apart, ±0.4 kJ/mol)

pair                                energy gained on contact (kJ/mol)  closest contact
C[C@@H](C#N)C=O with O=c1cccc[nH]1  45.1                               O···H 1.96 Å
C1O[C@@H]1[C@@H]1CO1 with CN        21.8                               O···H 2.20 Å
Clc1cccs1 with FC(F)F               14.1                               C···H 2.77 Å

23
C[C@@H](C#N)C=O and O=c1cccc[nH]1, energy gained on contact 45.1 kJ/mol
C -0.928 0.781 2.293
C -0.867 -0.734 2.428
C -1.315 -1.199 3.744
N -1.700 -1.568 4.770
C -1.663 -1.463 1.362
O -2.071 -0.935 0.356
H -1.955 1.134 2.355
H -0.346 1.247 3.084
H -0.507 1.070 1.335
H 0.163 -1.074 2.276
H -1.842 -2.533 1.549
O 1.193 -0.735 0.245
C 1.183 -0.190 -0.858
C 2.348 0.146 -1.643
C 2.232 0.749 -2.857
C 0.957 1.071 -3.401
C -0.142 0.760 -2.669
N -0.020 0.162 -1.452
H 3.306 -0.108 -1.216
H 3.123 0.987 -3.422
H 0.856 1.544 -4.363
H -1.151 0.960 -2.994
H -0.850 -0.074 -0.920

19
C1O[C@@H]1[C@@H]1CO1 and CN, energy gained on contact 21.8 kJ/mol
C -0.993 0.462 -1.400
O -2.413 0.278 -1.362
C -1.596 -0.491 -0.476
C -1.788 -0.206 0.972
C -1.100 0.878 1.666
O -0.663 -0.482 1.817
H -0.511 0.088 -2.294
H -0.638 1.414 -1.035
H -1.549 -1.546 -0.726
H -2.730 -0.552 1.382
H -0.409 1.507 1.122
H -1.555 1.304 2.550
C 2.429 -0.677 -0.780
N 1.902 0.294 0.177
H 3.108 -0.176 -1.468
H 2.962 -1.518 -0.329
H 1.607 -1.080 -1.368
H 2.660 0.674 0.728
H 1.277 -0.171 0.826

14
Clc1cccs1 and FC(F)F, energy gained on contact 14.1 kJ/mol
Cl 3.179 -1.190 -0.261
C 1.529 -0.957 -0.640
C 0.993 0.045 -1.396
C -0.420 -0.080 -1.502
C -0.907 -1.164 -0.830
S 0.339 -2.052 -0.056
H 1.586 0.823 -1.849
H -1.044 0.608 -2.049
H -1.931 -1.485 -0.737
F -1.551 0.193 2.220
C -0.620 1.061 1.826
F -1.226 2.055 1.179
F -0.036 1.565 2.911
H 0.110 0.577 1.185